Proton affinities of N#Cc1ccc(C(O)=CC(=O)CC(F)(F)F)cc1, calculated (gas phase, 298.15 K, ±0.7 kcal/mol)

ion formed: atom | proton affinity (kcal/mol)
- N#Cc1ccc(C(O)=CC(=[OH+])CC(F)(F)F)cc1: O | 200.2
- [NH+]#Cc1ccc(C(O)=CC(=O)CC(F)(F)F)cc1: N | 192.2